Heats of reaction, calculated (gas phase, 298.15 K, ±0.03 eV)

reaction: type | reaction enthalpy (eV)
- O=C(Cc1cccs1)NCc1ccco1 + chlorine, ClCl -> O=C(Cc1cccs1)NCc1ccc(Cl)o1 + hydrogen chloride, Cl: chlorination of the aromatic ring | -1.140
- COC(=O)c1c(NO)ccc(C(CO)OC)c1CN + chlorine, ClCl -> COC(=O)c1c(NO)ccc(C(OC)C(O)Cl)c1CN + hydrogen chloride, Cl: chlorination of a saturated carbon | -1.462
- CCSCC(F)(F)F + chlorine, ClCl -> CCSC(Cl)C(F)(F)F + hydrogen chloride, Cl: chlorination of a saturated carbon | -1.031
- FC(F)(F)C=Cc1ccc(C(F)(F)F)cc1 + chlorine, ClCl -> FC(F)(F)C=Cc1ccc(C(F)(F)F)c(Cl)c1 + hydrogen chloride, Cl: chlorination of the aromatic ring | -1.116
- C=CCN=CCC=O + bromine, BrBr -> O=CCC=NCC(Br)CBr: addition of bromine to the C=C bond | -1.345
- CN(C)CC(=N)S(C)=O + hydrogen, [H][H] -> CN(C)CC(N)S(C)=O: hydrogenation of the C=N bond | -0.913
- CC(C)CCCCC[N+](=O)[O-] + 3 hydrogen, [H][H] -> CC(C)CCCCCN + 2 water, O: reduction of the nitro group with hydrogen | -4.405
- CC(=O)NC1CC(Br)CO1 + chlorine, ClCl -> O=C(CCl)NC1CC(Br)CO1 + hydrogen chloride, Cl: chlorination of a saturated carbon | -1.144
- CC(=O)CNC(=O)CCl + methane, C -> ethane, CC + O=CCNC(=O)CCl: exchange of groups with methane | 0.466
- COc1cc(Cl)on1 + nitric acid, O[N+](=O)[O-] -> COc1noc(Cl)c1[N+](=O)[O-] + water, O: nitration of the aromatic ring with nitric acid | -0.842
- C=Cc1cccc(C=C)n1 + chlorine, ClCl -> C=Cc1ccc(Cl)c(C=C)n1 + hydrogen chloride, Cl: chlorination of the aromatic ring | -1.212